**Interaction energies of C[C@@H](N)CO and C1CO1 (ethylene oxide), H···O (computed, isolated molecules, molecules kept rigid in the shapes that they have in contact, zero with the same shapes far apart, ±0.1 kcal/mol)**

distance (Å): energy (kcal/mol)
- 1.76: -2.6
- 1.96: -5.6
- 2.16: -6.2
- 2.36: -5.9
- 2.56: -5.2
- 2.86: -4.0
- 3.16: -3.0
- 3.66: -1.9
- 4.16: -1.2
- 5.16: -0.6
- 6.16: -0.3
- 8.16: -0.1